Vibrations, computed (gas phase, harmonic)

**N#C[C@@H](O)[C@H](O)CCCl, C5H8ClNO2**

Frequencies (harmonic, cm-1): 47, 67, 96, 142, 208, 232, 238, 314, 350, 393, 457, 489, 519, 583, 692, 745, 817, 898, 952, 961, 1030, 1085, 1093, 1131, 1186, 1226, 1271, 1299, 1313, 1339, 1366, 1402, 1429, 1449, 1474, 1492, 2284, 3053, 3060, 3096, 3102, 3111, 3171, 3772, 3821
Zero-point energy: 348 kJ/mol
Entropy at 298.15 K (vibrations below 60 cm^-1 counted as 60): 416.4 J/(mol K)
Rotational constants (GHz): 2.577, 0.677, 0.608

**C=Cc1cc(S)no1, C5H5NOS**

Frequencies (harmonic, cm-1): 74, 164, 183, 219, 277, 319, 426, 531, 563, 656, 683, 746, 804, 915, 939, 953, 992, 1006, 1007, 1049, 1124, 1311, 1320, 1393, 1440, 1482, 1598, 1699, 2710, 3166, 3194, 3264, 3280
Zero-point energy: 236 kJ/mol
Entropy at 298.15 K (vibrations below 60 cm^-1 counted as 60): 362.5 J/(mol K)
Rotational constants (GHz): 7.316, 0.897, 0.799

**O=C[C@@H]1SCC[C@H]1NC(=O)N1CCc2nncnc2C1, C12H15N5O2S**

Frequencies (harmonic, cm-1): 19, 28, 48, 58, 78, 95, 113, 119, 145, 160, 190, 225, 251, 265, 292, 319, 354, 384, 403, 418, 473, 482, 503, 516, 539, 610, 628, 638, 694, 710, 724, 736, 751, 782, 790, 840, 854, 903, 916, 936, 960, 964, 982, 1002, 1008, 1014, 1040, 1059, 1068, 1079, 1108, 1129, 1143, 1172, 1184, 1208, 1211, 1220, 1245, 1261, 1274, 1286, 1295, 1313, 1322, 1337, 1349, 1356, 1376, 1402, 1409, 1417, 1424, 1461, 1476, 1485, 1494, 1508, 1514, 1539, 1576, 1597, 1736, 1775, 2953, 2993, 2993, 3055, 3070, 3076, 3080, 3081, 3115, 3126, 3129, 3143, 3161, 3210, 3607
Zero-point energy: 727 kJ/mol
Entropy at 298.15 K (vibrations below 60 cm^-1 counted as 60): 575.0 J/(mol K)
Rotational constants (GHz): 0.741, 0.143, 0.130

**OB(O)c1cnn[nH]1, C2H4BN3O2**

Frequencies (harmonic, cm-1): 76, 131, 162, 349, 420, 436, 517, 607, 616, 647, 716, 737, 879, 954, 986, 1002, 1062, 1098, 1136, 1186, 1245, 1344, 1384, 1431, 1449, 1605, 3282, 3656, 3880, 3885
Zero-point energy: 221 kJ/mol
Entropy at 298.15 K (vibrations below 60 cm^-1 counted as 60): 350.1 J/(mol K)
Rotational constants (GHz): 5.065, 1.475, 1.142

**NC1(C(=O)Oc2cc(Br)cc(O)c2Cl)CC1, C10H9BrClNO3**

Frequencies (harmonic, cm-1): 23, 36, 56, 68, 90, 147, 178, 220, 233, 248, 251, 263, 288, 297, 332, 334, 409, 418, 440, 512, 550, 556, 585, 594, 611, 652, 716, 762, 797, 817, 843, 872, 875, 887, 889, 923, 977, 1037, 1057, 1066, 1077, 1097, 1126, 1145, 1206, 1211, 1270, 1283, 1329, 1334, 1353, 1365, 1452, 1474, 1495, 1504, 1630, 1642, 1675, 1809, 3160, 3162, 3224, 3228, 3258, 3269, 3512, 3593, 3767
Zero-point energy: 470 kJ/mol
Entropy at 298.15 K (vibrations below 60 cm^-1 counted as 60): 529.9 J/(mol K)
Rotational constants (GHz): 0.583, 0.196, 0.157

**C=C[C@@H]1CC[C@@H](C(C)C)[C@@H](C(=O)c2ccccn2)O1, C16H21NO2**

Frequencies (harmonic, cm-1): 14, 32, 54, 60, 99, 113, 126, 130, 155, 188, 204, 223, 241, 254, 277, 308, 313, 364, 389, 408, 425, 437, 443, 477, 492, 520, 548, 608, 626, 663, 712, 724, 756, 794, 825, 861, 872, 899, 923, 925, 932, 946, 956, 979, 982, 989, 1012, 1015, 1020, 1021, 1032, 1062, 1066, 1077, 1109, 1115, 1129, 1152, 1164, 1167, 1188, 1202, 1217, 1253, 1264, 1291, 1296, 1315, 1321, 1330, 1353, 1369, 1376, 1380, 1393, 1401, 1408, 1410, 1417, 1426, 1452, 1471, 1481, 1493, 1498, 1502, 1504, 1513, 1522, 1618, 1633, 1696, 1742, 2977, 2987, 3024, 3028, 3032, 3040, 3051, 3083, 3096, 3102, 3102, 3108, 3124, 3135, 3151, 3164, 3178, 3194, 3211, 3220, 3254
Zero-point energy: 900 kJ/mol
Entropy at 298.15 K (vibrations below 60 cm^-1 counted as 60): 572.3 J/(mol K)
Rotational constants (GHz): 0.472, 0.306, 0.219